**Computed bond strengths of FC1CCN=N1 (isolated molecules, 298.15 K, machine-learned potential, ±0.4 kcal/mol)**

| bond | radicals formed | bond dissociation enthalpy (kcal/mol) |
| --- | --- | --- |
| C-H | FC1[CH]CN=N1 + [H] | 99.7 |
| C-F | [F] + [CH]1CCN=N1 | 99.4 |
| C-H | FC1C[CH]N=N1 + [H] | 87.0 |
| C-H | F[C]1CCN=N1 + [H] | 84.2 |